**Enthalpies of isomers of C10H18OSi (calculated, gas phase, 298.15 K, ±0.9 kJ/mol)**

| isomer | relative enthalpy (kJ/mol) |
| --- | --- |
| C[Si](C)(C)[C@@H]1CCC=C[C@@H]1C=O | 1.2 |
| C[Si](C)(C)[C@@H]1CCC=C[C@H]1C=O | 0.0 |